Proton affinities (calculated, isolated molecules, 298.15 K, ±2 kJ/mol):

NC1CC([N+](=O)[O-])OC1=O

ion formed: atom, proton affinity (kJ/mol)
[NH3+]C1CC([N+](=O)[O-])OC1=O: N, 862.8
NC1CC([N+](=O)[O-])OC1=[OH+]: O, 798.3

CCCC(=O)N=CCC(=O)O

CCCC(=O)[NH+]=CCC(=O)O: N, 921.4
CCCC(=[OH+])N=CCC(=O)O: O, 878.5

O=C(O)CCc1cccc(C(F)(F)F)c1

OC(=[OH+])CCc1cccc(C(F)(F)F)c1: O, 818.0

CC(=O)Oc1nc(F)cs1

CC(=O)Oc1[nH+]c(F)cs1: N, 885.7
CC(=[OH+])Oc1nc(F)cs1: O, 837.9

CN(C)c1cccc(C2CC2)n1

CN(C)c1cccc(C2CC2)[nH+]1: N, 984.5
C[NH+](C)c1cccc(C2CC2)n1: N, 944.1

CS(=O)(=O)C1COC(=O)C1CC(=O)O

CS(=O)(=O)C1COC(=[OH+])C1CC(=O)O: O, 846.7
CS(=O)(=O)C1C[OH+]C(=O)C1CC(=O)O: O, 769.2

CC(=O)Nc1cccc(NCF)c1

CC(=[OH+])Nc1cccc(NCF)c1: O, 907.5
CC(=O)Nc1cccc([NH2+]CF)c1: N, 882.3

CSCC(=O)Cc1ccccc1

CSCC(=[OH+])Cc1ccccc1: O, 871.1
C[SH+]CC(=O)Cc1ccccc1: S, 859.7

COc1ccnc(CN)c1

COc1cc[nH+]c(CN)c1: N, 1002.4
COc1ccnc(C[NH3+])c1: N, 967.1
C[OH+]c1ccnc(CN)c1: O, 767.6

CC(=O)CC(C)CC(F)(F)F

CC(=[OH+])CC(C)CC(F)(F)F: O, 830.2

C[SiH2]SC

C[SiH2][SH+]C: S, 829.2